Calculated electron affinities of radicals (isolated molecules, 298.15 K, ±0.6 kcal/mol)

| radical | anion | electron affinity (kcal/mol) |
| --- | --- | --- |
| O=C([N]C1Cc2cnncc2C1)c1cnnnc1 | O=C([N-]C1Cc2cnncc2C1)c1cnnnc1 | 96.1 |
| O=C([N]C(C1CC1)C(F)(F)F)c1ccccc1 | O=C([N-]C(C1CC1)C(F)(F)F)c1ccccc1 | 78.8 |
| [C]#Cc1c[nH]c2cc(S)ccc12 | [C-]#Cc1c[nH]c2cc(S)ccc12 | 66.6 |
| C#CC1=C[N]c2cc(S)ccc21 | C#Cc1c[n-]c2cc(S)ccc12 | 64.7 |
| C#Cc1c[nH]c2cc([S])ccc12 | C#Cc1c[nH]c2cc([S-])ccc12 | 53.7 |
| [CH2]C(=O)CC(=O)N(C)Cc1ccccc1 | [CH2-]C(=O)CC(=O)N(C)Cc1ccccc1 | 52.6 |
| CC(=O)[CH]C(=O)N(C)Cc1ccccc1 | CC(=O)[CH-]C(=O)N(C)Cc1ccccc1 | 61.7 |
| [NH]C(=O)CCCCc1ccccc1 | [NH-]C(=O)CCCCc1ccccc1 | 67.0 |
| NC(=O)[CH]CCCc1ccccc1 | NC(=O)[CH-]CCCc1ccccc1 | 38.0 |
| CC(=O)[N][SiH2]OCC=O | CC(=O)[N-][SiH2]OCC=O | 80.6 |
| CC(=O)N[SiH2]O[CH]C=O | CC(=O)N[SiH2]O[CH-]C=O | 53.5 |